## Calculated reaction enthalpies from bond strengths (gas phase, 298.15 K, bond dissociation enthalpies in kcal/mol, from a machine-learned potential, ±0.5 kcal/mol)

CSN1CCOC(C=O)C1 + Cl -> CCl + O=CC1CN(S)CCO1
Broken: C-S in CSN1CCOC(C=O)C1 59.1, Cl-H in Cl 103.0
Formed: C-Cl in CCl 83.6, S-H in O=CC1CN(S)CCO1 71.5
ΔH = 162.1 - 155.1 = 7.0 kcal/mol

CSN1CCOC(NC(C)=O)C1 + O -> CSN1CCOC(O)C1 + CC(N)=O
Broken: C-N in CSN1CCOC(NC(C)=O)C1 97.5, O-H in O 118.6
Formed: C-O in CSN1CCOC(O)C1 100.3, N-H in CC(N)=O 111.6
ΔH = 216.1 - 211.9 = 4.2 kcal/mol